Calculated heats of reaction (gas phase, 298.15 K, from a machine-learned potential, ±0.8 kcal/mol):

reaction                                                                                          type                                          reaction enthalpy (kcal/mol)  Gibbs energy of reaction (kcal/mol)  log10 K
C#CCS(=O)(=O)NCN(C)C + methane, C = propyne, C#CC + CN(C)CNS(C)(=O)=O                             exchange of groups with methane               -0.5                          -1.9                                 1.4
C#CCS(=O)(=O)NCN(C)C + hydrogen, [H][H] = C=CCS(=O)(=O)NCN(C)C                                    hydrogenation of the C#C bond to C=C          -43.0                         -34.3                                25.1
C=CC(C=O)OCC=CCC(C)=O + hydrogen bromide, Br = C=CC(C=O)OCCC(Br)CC(C)=O                           addition of hydrogen bromide to the C=C bond  -19.1                         -8.9                                 6.5
C=CC(C=O)OCC=CCC(C)=O + methanol, CO = C=CC(C=O)OCC=CCC(C)(O)OC                                   addition of methanol to the carbonyl group    -11.8                         2.3                                  -1.7
CS(=O)(=O)CC(=O)C=CO + 1,3-butadiene, C=CC=C = CS(=O)(=O)CC(=O)C1CC=CCC1O                         Diels-Alder reaction with 1,3-butadiene       -30.3                         -15.2                                11.1
CS(=O)(=O)CC(=O)C=CO + methanol, CO = COC(O)(C=CO)CS(C)(=O)=O                                     addition of methanol to the carbonyl group    -4.4                          9.2                                  -6.7
CCC=CCc1ccc(C(F)(F)F)cc1 + chlorine, ClCl = CCC=CC(Cl)c1ccc(C(F)(F)F)cc1 + hydrogen chloride, Cl  chlorination of a saturated carbon            -28.5                         -27.7                                20.3
CCC=CCc1ccc(C(F)(F)F)cc1 + hydrogen bromide, Br = CCCC(Br)Cc1ccc(C(F)(F)F)cc1                     addition of hydrogen bromide to the C=C bond  -17.6                         -6.4                                 4.7